Bond dissociation enthalpy by substituent (computed, isolated molecules, 298.15 K, machine-learned potential, ±2 kJ/mol):

| substituent | molecule | product | bond dissociation enthalpy (kJ/mol) |
| --- | --- | --- | --- |
| trifluoromethyl | O=C(NC1CO1)NC(F)(F)F | O=C([N]C(F)(F)F)NC1CO1 + [H] | 467 |
| allyl | C=CCNC(=O)NC1CO1 | C=CC[N]C(=O)NC1CO1 + [H] | 433 |
| methoxycarbonyl | COC(=O)NC(=O)NC1CO1 | COC(=O)[N]C(=O)NC1CO1 + [H] | 491 |
| H | NC(=O)NC1CO1 | [NH]C(=O)NC1CO1 + [H] | 456 |
| 4-nitrophenyl | O=C(Nc1ccc([N+](=O)[O-])cc1)NC1CO1 | O=C([N]c1ccc([N+](=O)[O-])cc1)NC1CO1 + [H] | 397 |

| substituent | molecule | product | bond dissociation enthalpy (kJ/mol) |
| --- | --- | --- | --- |
| carbamoyl | NC(=O)CC(O)CC(=O)O | NC(=O)C[CH]CC(=O)O + [OH] | 409 |
| mercapto | O=C(O)CC(O)CS | O=C(O)C[CH]CS + [OH] | 404 |
| H | CC(O)CC(=O)O | C[CH]CC(=O)O + [OH] | 409 |
| propargyl | C#CCCC(O)CC(=O)O | C#CCC[CH]CC(=O)O + [OH] | 416 |
| vinyl | C=CCC(O)CC(=O)O | C=CC[CH]CC(=O)O + [OH] | 411 |

| substituent | molecule | product | bond dissociation enthalpy (kJ/mol) |
| --- | --- | --- | --- |
| phenyl | c1ccc(CNCc2ccccc2)cc1 | [CH](NCc1ccccc1)c1ccccc1 + [H] | 341 |
| acetoxy | CC(=O)OCNCc1ccccc1 | CC(=O)O[CH]NCc1ccccc1 + [H] | 414 |
| mercapto | SCNCc1ccccc1 | S[CH]NCc1ccccc1 + [H] | 380 |
| formyl | O=CCNCc1ccccc1 | O=C[CH]NCc1ccccc1 + [H] | 311 |
| cyclopropyl | c1ccc(CNCC2CC2)cc1 | [CH](NCc1ccccc1)C1CC1 + [H] | 382 |